**Computed conformers (isolated molecules, atoms numbered as in the SMILES, hydrogens last, ±0.004 eV)**

COC[C@@H]1C[C@@H](N(C)c2cnccc2/C=N\O)CC[C@@H]1[Si](C)(C)C

conformer	shape	energy above the lowest (eV)
1	C1-O2-C3-C4 -179°; O2-C3-C4-C5 -156°; C5-C6-N7-C8 54°; C6-N7-C9-C10 118°; C13-C14-C15-N16 -41°; C3 on C4 axial; N7 on C6 equatorial; Si21 on C20 equatorial	0.000
2	C1-O2-C3-C4 -179°; O2-C3-C4-C5 -156°; C5-C6-N7-C8 -51°; C6-N7-C9-C10 29°; C13-C14-C15-N16 33°; C3 on C4 axial; N7 on C6 equatorial; Si21 on C20 equatorial	0.101
3	C1-O2-C3-C4 -176°; O2-C3-C4-C5 68°; C5-C6-N7-C8 64°; C6-N7-C9-C10 15°; C13-C14-C15-N16 40°; C3 on C4 axial; N7 on C6 equatorial; Si21 on C20 equatorial	0.108
4	C1-O2-C3-C4 -178°; O2-C3-C4-C5 70°; C5-C6-N7-C8 -164°; C6-N7-C9-C10 88°; C13-C14-C15-N16 151°; C3 on C4 axial; N7 on C6 equatorial; Si21 on C20 equatorial	0.113
5	C1-O2-C3-C4 -70°; O2-C3-C4-C5 -46°; C5-C6-N7-C8 -51°; C6-N7-C9-C10 30°; C13-C14-C15-N16 33°; C3 on C4 axial; N7 on C6 equatorial; Si21 on C20 equatorial	0.141

COC[C@@H]1CC[C@@H](C(=O)O)[C@H](Br)[C@@H]([N+](=O)[O-])C1

conformer	shape	energy above the lowest (eV)
1	C1-O2-C3-C4 176°; O2-C3-C4-C5 67°; C6-C7-C8-O9 84°; C7-C8-O10-H29 177°; C11-C13-N14-O15 -128°	0.000
2	C1-O2-C3-C4 180°; O2-C3-C4-C5 66°; C6-C7-C8-O9 93°; C7-C8-O10-H29 177°; C11-C13-N14-O15 11°	0.008
3	C1-O2-C3-C4 -177°; O2-C3-C4-C5 -171°; C6-C7-C8-O9 86°; C7-C8-O10-H29 177°; C11-C13-N14-O15 52°	0.019
4	C1-O2-C3-C4 177°; O2-C3-C4-C5 67°; C6-C7-C8-O9 -95°; C7-C8-O10-H29 -178°; C11-C13-N14-O15 -128°	0.031
5	C1-O2-C3-C4 -178°; O2-C3-C4-C5 178°; C6-C7-C8-O9 75°; C7-C8-O10-H29 177°; C11-C13-N14-O15 -132°	0.086

COC[C@@H]1CC[C@@H](C(=O)O)[C@H](Br)[C@H]([N+](=O)[O-])C1

conformer	shape	energy above the lowest (eV)
1	C1-O2-C3-C4 179°; O2-C3-C4-C5 59°; C6-C7-C8-O9 116°; C7-C8-O10-H29 179°; C11-C13-N14-O15 -124°	0.000
2	C1-O2-C3-C4 -178°; O2-C3-C4-C5 68°; C6-C7-C8-O9 91°; C7-C8-O10-H29 177°; C11-C13-N14-O15 134°	0.053
3	C1-O2-C3-C4 180°; O2-C3-C4-C5 -63°; C6-C7-C8-O9 103°; C7-C8-O10-H29 177°; C11-C13-N14-O15 59°	0.083
4	C1-O2-C3-C4 179°; O2-C3-C4-C5 61°; C6-C7-C8-O9 38°; C7-C8-O10-H29 -176°; C11-C13-N14-O15 58°	0.103
5	C1-O2-C3-C4 -70°; O2-C3-C4-C5 -50°; C6-C7-C8-O9 92°; C7-C8-O10-H29 177°; C11-C13-N14-O15 133°	0.119

COC[C@@H]1CC[C@H](C(=O)O)[C@@H](Br)[C@H]([N+](=O)[O-])C1

conformer	shape	energy above the lowest (eV)
1	C1-O2-C3-C4 -179°; O2-C3-C4-C5 -171°; C6-C7-C8-O9 -120°; C7-C8-O10-H29 179°; C11-C13-N14-O15 -45°	0.000
2	C1-O2-C3-C4 -178°; O2-C3-C4-C5 -170°; C6-C7-C8-O9 -72°; C7-C8-O10-H29 -177°; C11-C13-N14-O15 134°	0.019
3	C1-O2-C3-C4 179°; O2-C3-C4-C5 68°; C6-C7-C8-O9 -74°; C7-C8-O10-H29 -177°; C11-C13-N14-O15 138°	0.026
4	C1-O2-C3-C4 -179°; O2-C3-C4-C5 60°; C6-C7-C8-O9 95°; C7-C8-O10-H29 178°; C11-C13-N14-O15 133°	0.042
5	C1-O2-C3-C4 -180°; O2-C3-C4-C5 -56°; C6-C7-C8-O9 -74°; C7-C8-O10-H29 -177°; C11-C13-N14-O15 -47°	0.042

COC[C@@H]1CC[C@@H](/C=N/O)[C@@H]1NO

conformer	shape	energy above the lowest (eV)
1	C1-O2-C3-C4 70°; O2-C3-C4-C5 169°; C6-C7-C8-N9 3°; C8-N9-O10-H26 178°; C7-C11-N12-O13 72°	0.000
2	C1-O2-C3-C4 -178°; O2-C3-C4-C5 64°; C6-C7-C8-N9 -6°; C8-N9-O10-H26 179°; C7-C11-N12-O13 -176°	0.000
3	C1-O2-C3-C4 179°; O2-C3-C4-C5 48°; C6-C7-C8-N9 130°; C8-N9-O10-H26 179°; C7-C11-N12-O13 171°	0.003
4	C1-O2-C3-C4 -178°; O2-C3-C4-C5 62°; C6-C7-C8-N9 -120°; C8-N9-O10-H26 179°; C7-C11-N12-O13 -175°	0.003

COC[C@@H]1CC[C@@H](/C=N/O)[C@H]1NO

conformer	shape	energy above the lowest (eV)
1	C1-O2-C3-C4 -180°; O2-C3-C4-C5 179°; C6-C7-C8-N9 3°; C8-N9-O10-H26 178°; C7-C11-N12-O13 69°	0.000
2	C1-O2-C3-C4 -180°; O2-C3-C4-C5 55°; C6-C7-C8-N9 98°; C8-N9-O10-H26 -178°; C7-C11-N12-O13 -55°; hydrogen bond N12-H···N9 2.21 Å	0.009
3	C1-O2-C3-C4 179°; O2-C3-C4-C5 62°; C6-C7-C8-N9 128°; C8-N9-O10-H26 -180°; C7-C11-N12-O13 -174°; hydrogen bond N12-H···N9 2.16 Å	0.024
4	C1-O2-C3-C4 179°; O2-C3-C4-C5 58°; C6-C7-C8-N9 8°; C8-N9-O10-H26 178°; C7-C11-N12-O13 -52°	0.032